Conformers, computed (isolated molecules, atoms numbered as in the SMILES, hydrogens last, machine-learned potential, ±0.4 kJ/mol)

CN(c1ccc2cccnc2c1)[C@H]1C[C@H](CN)[C@H](CN)C[C@@H]1O

conformer	shape	relative energy (kJ/mol)
1	C1-N2-C3-C4 -170°; C1-N2-C13-C14 -46°; C14-C15-C16-N17 52°; C15-C16-N17-H39 -78°; C15-C18-C19-N20 53°; N2 on C13 equatorial; C16 on C15 axial; C19 on C18 equatorial; O23 on C22 equatorial	0.0
2	C1-N2-C3-C4 -172°; C1-N2-C13-C14 -49°; C14-C15-C16-N17 -65°; C15-C16-N17-H39 -77°; C15-C18-C19-N20 168°; N2 on C13 equatorial; C16 on C15 axial; C19 on C18 equatorial; O23 on C22 equatorial	9.1
3	C1-N2-C3-C4 170°; C1-N2-C13-C14 -71°; C14-C15-C16-N17 144°; C15-C16-N17-H39 34°; C15-C18-C19-N20 56°; N2 on C13 equatorial; C16 on C15 axial; C19 on C18 equatorial; O23 on C22 equatorial; hydrogen bond N17-H···N20 2.26 Å	10.5
4	C1-N2-C3-C4 163°; C1-N2-C13-C14 -73°; C14-C15-C16-N17 161°; C15-C16-N17-H39 -150°; C15-C18-C19-N20 53°; N2 on C13 equatorial; C16 on C15 axial; C19 on C18 equatorial; O23 on C22 equatorial	11.9
5	C1-N2-C3-C4 -13°; C1-N2-C13-C14 103°; C14-C15-C16-N17 52°; C15-C16-N17-H39 61°; C15-C18-C19-N20 56°; N2 on C13 equatorial; C16 on C15 axial; C19 on C18 equatorial; O23 on C22 equatorial	17.7

CN(c1ccc2cccnc2c1)[C@H]1C[C@@H](CN)[C@H](CN)C[C@H]1O

conformer	shape	relative energy (kJ/mol)
1	C1-N2-C3-C4 -71°; C1-N2-C13-C14 174°; C14-C15-C16-N17 -60°; C15-C16-N17-H39 -169°; C15-C18-C19-N20 -57°; N2 on C13 equatorial; C16 on C15 equatorial; C19 on C18 equatorial; O23 on C22 axial	0.0
2	C1-N2-C3-C4 -71°; C1-N2-C13-C14 174°; C14-C15-C16-N17 66°; C15-C16-N17-H39 59°; C15-C18-C19-N20 -58°; N2 on C13 equatorial; C16 on C15 equatorial; C19 on C18 equatorial; O23 on C22 axial	1.4
3	C1-N2-C3-C4 -174°; C1-N2-C13-C14 -25°; C14-C15-C16-N17 -59°; C15-C16-N17-H39 -58°; C15-C18-C19-N20 -56°; N2 on C13 equatorial; C16 on C15 equatorial; C19 on C18 equatorial; O23 on C22 axial	1.9
4	C1-N2-C3-C4 156°; C1-N2-C13-C14 144°; C14-C15-C16-N17 -57°; C15-C16-N17-H39 77°; C15-C18-C19-N20 -179°; N2 on C13 equatorial; C16 on C15 equatorial; C19 on C18 equatorial; O23 on C22 axial	4.4
5	C1-N2-C3-C4 -109°; C1-N2-C13-C14 46°; C14-C15-C16-N17 -59°; C15-C16-N17-H39 173°; C15-C18-C19-N20 -180°; N2 on C13 equatorial; C16 on C15 equatorial; C19 on C18 equatorial; O23 on C22 axial	7.4